# Enthalpies of isomers (calculated, gas phase, 298.15 K)

## C9H21FN4 (±3 kJ/mol)

isomer: ΔH relative to the lowest isomer listed (kJ/mol)
CC(C)(CNN)[C@@]1(F)CCNC[C@H]1N: 122.4
CC(C)[C@@H](N)[C@H]1[C@@H](N)[C@@H](N)NC[C@H]1F: 0.0

## C7H8F3NO2S (±1 kJ/mol)

C[C@@]1(COC(F)(F)F)C[C@@H](C#N)SO1: 0.0
C[C@@]1(COC(F)(F)F)C[C@H](C#N)SO1: 4.1

## C8H12O4 (±0.9 kJ/mol)

C=C[C@@H](O/C=C/CO)C(=O)OC: 1.6
C=C[C@@H](O/C=C\CO)C(=O)OC: 0.0

## C8H15NO3Si (±1 kJ/mol)

C[Si](C)(C)CC(=O)/N=C/CC(=O)O: 2.2
C[Si](C)(C)CC(=O)/N=C\CC(=O)O: 0.0

## C13H19N3O3S (±1.3 kJ/mol)

C=CCC(=O)Nc1cncn1[C@@H](C)[C@@H](SC)C(=O)OC: 6.4
C=CCC(=O)Nc1cncn1[C@@H](C)[C@H](SC)C(=O)OC: 0.0

## C15H23NO2S2 (±4 kJ/mol)

O=C(N[C@@H]1C[C@@H]2CCC[C@@H]21)[C@@H]1SCCC[C@@H]2OCS[C@H]21: 0.0
CCO[C@@]12SCC[C@@H]1C[C@H](C(=O)[C@@]13CCN[C@@H]1CC3)S2: 49.6